**Geometry and vibrations (calculated, isolated molecules, Å, at the energy minimum)**

CP(C)[C@H]1CCCN(COc2ccnnc2)C1, C12H20N3OP:

Frequencies (harmonic, cm-1): 23, 30, 48, 64, 85, 130, 165, 188, 195, 222, 230, 247, 266, 278, 284, 299, 339, 348, 394, 422, 468, 499, 522, 545, 593, 639, 670, 691, 717, 728, 756, 822, 826, 833, 846, 869, 882, 891, 900, 931, 940, 959, 965, 979, 1004, 1031, 1048, 1061, 1082, 1090, 1104, 1117, 1129, 1162, 1181, 1204, 1213, 1230, 1266, 1283, 1308, 1313, 1315, 1326, 1329, 1340, 1350, 1361, 1390, 1398, 1404, 1416, 1445, 1465, 1469, 1476, 1480, 1482, 1485, 1496, 1501, 1516, 1524, 1609, 1622, 2904, 2914, 2986, 3010, 3019, 3022, 3022, 3048, 3054, 3064, 3074, 3100, 3108, 3109, 3109, 3124, 3128, 3190, 3192, 3241
Zero-point energy: 197.5 kcal/mol
Entropy at 298.15 K (vibrations below 60 cm^-1 counted as 60): 548.0 J/(mol K)
Rotational constants (GHz): 0.640, 0.316, 0.254

37
CP(C)[C@H]1CCCN(COc2ccnnc2)C1 C12H20N3OP
N -0.7539 -0.4690 1.1088
H 3.3446 2.3148 -0.3617
H -0.0195 -3.9621 -1.9249
H -1.2737 2.1989 0.9255
H -2.5195 0.3324 1.8634
H -2.3844 -1.7337 1.0557
H 2.8617 -0.1668 -1.0158
C -1.4468 0.3965 2.0559
H -1.0301 -2.3564 2.0392
C 0.5472 1.9257 2.0420
H 0.8790 2.9479 1.8526
H 2.1641 0.4183 -2.5383
C -0.9703 1.8326 1.9067
H -2.6542 -0.2342 -3.3538
H -1.2759 0.0539 3.0915
H 2.1263 3.5808 -0.1043
C -0.6231 -3.1048 -2.1907
C -1.8756 -1.1852 -1.5880
O -0.7783 -2.5954 0.0815
H 1.2939 -0.7810 -1.5954
H -1.4557 2.4533 2.6606
C 1.9312 0.0991 -1.5225
H 0.8337 1.6864 3.0710
C -2.0743 -1.0598 -2.9642
N -0.8496 -2.9229 -3.4810
C 2.3958 2.7213 -0.7172
C -1.2958 -1.7978 1.1330
P 1.0472 1.4693 -0.6773
H -2.2631 -0.4495 -0.9030
N -1.5875 -1.8823 -3.8846
C 1.2451 0.9388 1.0998
H 2.3177 0.9156 1.3195
C 0.6834 -0.4554 1.3498
H 2.5239 3.0734 -1.7402
H 0.8999 -0.7504 2.3924
C -1.1141 -2.2608 -1.1851
H 1.1506 -1.1916 0.6987

NC[C@]1(Cl)OC[C@H]2CCC[C@H]21, C8H14ClNO:

Frequencies (harmonic, cm-1): 65, 108, 147, 179, 203, 247, 268, 310, 356, 380, 397, 466, 532, 577, 632, 655, 682, 806, 863, 879, 893, 915, 928, 947, 988, 989, 1022, 1040, 1054, 1089, 1121, 1148, 1155, 1173, 1206, 1211, 1231, 1250, 1266, 1303, 1304, 1321, 1335, 1353, 1364, 1374, 1388, 1398, 1411, 1478, 1496, 1497, 1515, 1521, 1675, 3040, 3046, 3047, 3050, 3054, 3070, 3076, 3101, 3103, 3108, 3126, 3136, 3504, 3586
Zero-point energy: 137.5 kcal/mol
Entropy at 298.15 K (vibrations below 60 cm^-1 counted as 60): 416.0 J/(mol K)
Rotational constants (GHz): 1.636, 0.764, 0.709

25
NC[C@]1(Cl)OC[C@H]2CCC[C@H]21 C8H14ClNO
H -1.2126 -1.3062 -2.3637
H -0.0355 -2.8887 2.4797
H 1.7944 1.8860 0.6994
C -0.0147 2.5977 -0.3172
H 0.2922 1.5041 1.5280
C -1.1009 1.7547 -0.9844
H 1.6218 -0.0439 -0.6106
H 0.1693 0.6153 -2.3032
H 1.9199 -2.0681 0.4764
H 0.6447 3.0151 -1.0813
H 0.2284 -3.6373 1.0657
H 1.5970 -1.2292 1.9918
C 1.1454 -1.8419 1.2118
C 0.6521 0.2575 -0.2101
C 0.1109 -0.9956 0.4865
H -2.1810 -0.6773 -1.0116
H -0.4139 3.4284 0.2626
C -1.1679 -0.8285 -1.3896
O -0.4778 -1.7389 -0.5177
H -1.5623 2.2471 -1.8395
H -1.8845 1.5232 -0.2608
C 0.7582 1.5891 0.5487
C -0.3607 0.4710 -1.3618
Cl -1.1969 -0.5497 1.7152
N 0.6747 -3.0834 1.7857

NC[C@]1(Cl)OC[C@H]2CCC[C@@H]21, C8H14ClNO:

Frequencies (harmonic, cm-1): 79, 94, 130, 144, 193, 235, 263, 283, 346, 362, 397, 449, 525, 569, 616, 649, 759, 776, 801, 882, 897, 921, 940, 959, 975, 997, 1010, 1024, 1054, 1110, 1134, 1152, 1164, 1182, 1203, 1218, 1238, 1252, 1271, 1274, 1310, 1316, 1329, 1343, 1368, 1390, 1404, 1408, 1420, 1481, 1494, 1506, 1522, 1527, 1674, 3012, 3026, 3035, 3040, 3053, 3062, 3072, 3103, 3105, 3116, 3128, 3131, 3499, 3581
Zero-point energy: 137.2 kcal/mol
Entropy at 298.15 K (vibrations below 60 cm^-1 counted as 60): 421.6 J/(mol K)
Rotational constants (GHz): 1.551, 0.688, 0.658

25
NC[C@]1(Cl)OC[C@H]2CCC[C@@H]21 C8H14ClNO
H -1.1183 -2.9195 1.0080
C -0.0677 0.3219 -1.9896
C -0.4000 -2.1644 -0.9299
H -0.8365 0.5768 -2.7133
Cl 2.3275 1.7971 0.2956
H -1.2849 -2.6379 -1.3495
H 0.4630 -2.4909 -1.5122
O 0.1974 1.5269 -1.2341
H -1.2488 1.4876 1.0243
C 0.2069 -1.1964 1.3051
H 0.5281 3.7988 0.9775
C -0.2544 1.9365 1.0850
H 0.8367 -0.0030 -2.5115
C 0.6202 1.2042 0.0754
H -0.6430 -0.7773 1.8439
H -1.4448 -0.3383 -0.5177
H 0.1343 1.7472 2.0848
N -0.3810 3.3643 0.8799
H -0.6767 3.5350 -0.0733
C -0.2032 -2.5151 0.5793
C -0.4682 -0.6481 -0.9054
C 0.5887 -0.3131 0.1315
H 1.5448 -0.6666 -0.2674
H 1.0148 -1.3490 2.0171
H 0.5653 -3.2768 0.6966

NC[C@]1(Cl)OC[C@@H]2CCC[C@H]21, C8H14ClNO:

Frequencies (harmonic, cm-1): 89, 101, 120, 142, 184, 208, 265, 309, 342, 352, 380, 454, 512, 580, 614, 652, 705, 768, 835, 884, 898, 916, 931, 961, 982, 992, 1008, 1026, 1071, 1117, 1138, 1150, 1174, 1186, 1200, 1215, 1224, 1247, 1268, 1279, 1304, 1316, 1329, 1351, 1371, 1390, 1399, 1418, 1425, 1480, 1494, 1506, 1522, 1528, 1674, 2984, 3038, 3044, 3045, 3054, 3066, 3074, 3102, 3104, 3115, 3122, 3129, 3504, 3586
Zero-point energy: 137.2 kcal/mol
Entropy at 298.15 K (vibrations below 60 cm^-1 counted as 60): 421.7 J/(mol K)
Rotational constants (GHz): 1.637, 0.710, 0.653

25
NC[C@]1(Cl)OC[C@@H]2CCC[C@H]21 C8H14ClNO
H -3.0371 1.0941 -1.0288
H -0.9916 1.9221 -1.8440
H -2.4191 -0.1429 0.9110
H 2.2801 -1.6556 2.8188
H 0.9106 0.8844 2.3937
H 1.5545 1.6635 -1.1725
H -0.4071 1.1660 0.4410
H 0.0453 -0.9339 -1.6728
C 0.0483 0.1073 -1.3390
C -2.3394 0.2915 -1.2607
Cl 0.8057 -2.3091 0.5835
H -1.1525 0.6842 -3.0875
H 2.1639 0.1806 -1.9468
N 2.2202 -0.6474 2.8802
O 1.8957 0.0635 0.0962
H 2.9992 -0.2803 2.3484
C -1.8172 -0.3949 0.0405
H -2.8757 -0.4265 -1.8782
C 1.4776 0.5748 -1.2018
H 0.1410 -0.6466 2.8115
C -0.3931 0.1173 0.1132
C 0.9813 -0.1997 2.2810
C 0.8150 -0.4826 0.7959
H -1.8138 -1.4784 -0.0690
C -1.0919 0.8485 -2.0137

COC(=O)c1cc2ccc(OC)cc2o1, C11H10O4:

Frequencies (harmonic, cm-1): 52, 64, 93, 99, 142, 162, 203, 212, 255, 284, 292, 327, 367, 381, 446, 456, 536, 558, 603, 620, 644, 754, 762, 775, 807, 822, 839, 855, 867, 938, 968, 974, 1023, 1070, 1122, 1134, 1183, 1186, 1186, 1206, 1228, 1235, 1264, 1303, 1337, 1363, 1394, 1469, 1478, 1480, 1497, 1507, 1508, 1518, 1536, 1616, 1640, 1671, 1776, 3023, 3066, 3092, 3148, 3163, 3183, 3197, 3213, 3238, 3270
Zero-point energy: 121.1 kcal/mol
Entropy at 298.15 K (vibrations below 60 cm^-1 counted as 60): 477.6 J/(mol K)
Rotational constants (GHz): 1.629, 0.288, 0.246

25
COC(=O)c1cc2ccc(OC)cc2o1 C11H10O4
H 2.8916 -4.3681 -1.7413
H -4.4018 3.1719 -0.5881
H -3.9154 3.0031 -2.2992
C 0.6047 0.1820 1.3979
C 1.5967 -0.5072 2.1120
H -0.3234 1.9250 2.5179
C 0.8913 -1.3327 -0.5253
H -3.1826 4.2629 -1.2657
H 2.4587 -2.7346 -2.2937
C 2.2507 -3.5130 -1.5578
O -0.6843 0.5184 -0.4367
C -3.5836 3.2535 -1.2987
C 2.2138 -1.5821 1.5131
H 1.8756 -0.2043 3.1110
O 2.5553 -3.0699 -0.2494
C -0.2507 1.3052 1.6419
O -2.5600 2.3015 -0.9880
C -2.0302 2.4518 0.2298
H 1.2056 -3.8171 -1.6358
C 1.8660 -1.9944 0.2078
C 0.2894 -0.2526 0.1112
O -2.3569 3.3053 1.0182
H 2.9831 -2.1416 2.0246
H 0.5994 -1.6193 -1.5221
C -0.9931 1.4564 0.5165